# Tautomers (computed, isolated molecules, 298.15 K, ±3 kJ/mol)

tautomer A	tautomer B	ΔH (A to B) (kJ/mol)	ΔG (A to B) (kJ/mol)	B at equilibrium (%)
O=C(CCCO)OC(=O)Cc1cccs1	O=C(Cc1cccs1)OC(O)=CCCO	78	78	<1
O=C(CCCO)OC(=O)Cc1cccs1	O=C(CCCO)OC(O)=Cc1cccs1	58	59	<1
O=C(CCCO)OC(=O)Cc1cccs1	OCCC=C(O)OC(O)=Cc1cccs1	150	151	<1